Calculated positions (Å), relaxed molecules. Atoms in no particular order

20
C6H9NO4
C -0.555 -0.187 -1.711
O -1.978 1.593 -0.911
O 1.670 -0.438 0.418
H 1.947 0.130 2.396
H -0.485 -1.162 -1.232
C 1.708 -0.745 1.792
C 0.653 0.683 -1.374
O -0.534 -1.570 1.554
C 0.918 0.649 0.102
H 0.473 1.707 -1.688
C -1.847 0.456 -1.289
H 0.360 -1.527 3.357
N 0.499 1.430 1.004
H -3.668 0.092 -1.121
H 2.488 -1.496 1.925
C 0.399 -1.323 2.273
H -0.076 2.156 0.590
H -0.619 -0.360 -2.786
H 1.529 0.301 -1.893
O -2.883 -0.393 -1.407

SMILES: N=C(CCC(=O)O)OCC=O

24
C11H11FO
F -1.412 2.367 4.507
C 0.093 -0.577 0.530
H -0.564 -1.281 2.452
H 1.099 -1.695 2.044
H -1.492 0.812 0.960
C -1.146 0.661 -1.140
C -0.489 1.401 4.708
C -0.905 0.340 0.181
H 1.213 -1.309 -2.591
C -0.385 0.072 -2.155
H 1.120 0.118 -4.364
C 0.831 0.299 2.741
C 0.169 0.865 3.719
C 0.611 -0.840 -1.829
C 0.346 -0.907 1.981
H -0.320 0.314 -5.386
O -0.697 0.455 -3.422
H 1.615 -1.866 -0.240
C 0.839 -1.152 -0.487
H -0.066 -1.204 -4.497
C 0.061 -0.120 -4.467
H 1.770 0.735 2.418
H -0.372 1.147 5.750
H -1.917 1.366 -1.417

SMILES: COc1ccc(CC=C=CF)cc1

21
C6H10O4S
H -2.096 -1.607 1.701
H 0.034 -0.429 -2.489
H -2.316 0.270 0.041
H -2.276 -2.782 0.409
C -2.545 -1.777 0.726
C 2.604 0.980 1.304
O 0.139 1.737 0.839
H 2.713 1.652 2.153
O 1.988 2.968 -0.281
C -2.056 -0.745 -0.273
C -0.008 0.140 -1.560
O 0.189 -1.412 0.227
C 1.384 0.545 -1.179
C -0.565 -0.751 -0.450
H 3.542 0.870 0.770
H 2.198 0.019 1.609
S 1.441 1.746 0.228
H -2.514 -0.879 -1.257
O 2.411 0.160 -1.653
H -0.641 1.017 -1.694
H -3.627 -1.723 0.827

SMILES: CCC(=O)CC(=O)S(C)(=O)=O

24
C8H13ClO2
H -1.452 2.246 2.413
C 2.377 -1.304 0.014
H 3.424 -1.158 0.236
H 2.353 -3.268 0.665
H -2.175 0.683 2.798
H -2.014 -0.011 0.436
O -0.222 0.576 2.345
Cl -1.387 -1.183 -2.549
H 0.728 -2.660 0.030
C -1.480 1.189 2.131
H -0.094 -0.736 -0.092
C 1.770 -2.469 0.238
H -2.953 1.463 0.598
H 0.418 1.008 1.771
H -1.202 2.836 -0.359
C 0.328 -0.849 -2.202
C -1.023 1.773 -0.243
C -1.948 1.046 0.685
C 0.030 1.254 -0.879
H 0.855 -1.798 -2.219
H 0.650 1.896 -1.495
H 0.705 -0.203 -2.991
O 1.848 -0.156 -0.489
C 0.463 -0.176 -0.842

SMILES: C=CO[C@@H](/C=C\CCO)CCl

30
C9H19NSi
H -1.281 -1.436 -1.724
H 0.273 0.111 0.486
N -0.784 0.514 -2.037
H 2.204 1.466 -2.308
C 1.743 1.967 -1.456
C -0.321 -1.900 0.653
H -2.010 2.835 -0.305
C -0.910 -2.591 2.961
H -0.005 2.718 -4.070
H 2.016 1.413 -0.558
H -0.832 -2.721 0.152
C -0.228 -0.727 0.015
H -1.409 -3.491 2.598
C 1.266 -3.307 1.937
H -1.542 3.195 -3.357
H 1.662 -3.532 2.927
H 2.096 -3.027 1.289
C -0.468 3.141 -3.178
C -0.796 -0.537 -1.324
H -0.092 4.158 -3.049
C -0.925 2.837 -0.190
H -0.609 3.874 -0.062
H 0.700 -1.288 2.394
H -0.688 2.298 0.728
H 2.181 2.964 -1.381
Si -0.107 2.084 -1.691
H -0.521 -2.802 3.957
H 0.820 -4.220 1.538
C 0.222 -2.194 2.014
H -1.654 -1.801 3.041

SMILES: CC(C)/C=C/C=N\[Si](C)(C)C

22
C7H10O5
O -1.164 -0.345 -2.884
H -0.227 2.590 1.855
C 0.509 2.174 2.539
H 1.530 -1.757 2.484
C -2.523 0.102 -2.938
H -3.170 -0.596 -2.415
O 0.203 -0.143 3.116
H 1.471 2.625 2.311
O -1.300 -0.191 -0.648
C -0.666 -0.449 -1.642
H -2.614 1.084 -2.480
H 2.502 -1.492 -0.726
H 0.222 2.381 3.564
H -2.774 0.144 -3.991
H 0.003 -1.323 0.960
C 1.480 -1.156 -0.608
O 1.911 -1.751 1.600
O 1.101 0.389 1.130
C 1.035 -1.018 0.813
H 1.156 -1.051 -2.678
C 0.738 -0.912 -1.690
C 0.575 0.694 2.328

SMILES: COC(=O)/C=C\[C@@H](O)OC(C)=O